Conformers (calculated, isolated molecules, atoms numbered as in the SMILES, hydrogens last, machine-learned potential, ±0.004 eV)

N[C@@H]1NC(=O)[C@H]1c1cccs1:

conformer,shape,energy above the lowest (eV)
1,H12-N1-C2-N3 -79°; C4-C6-C7-C8 -9°,0.000
2,H12-N1-C2-N3 63°; C4-C6-C7-C8 -2°,0.010
3,H12-N1-C2-N3 -176°; C4-C6-C7-C8 136°,0.077
4,H12-N1-C2-N3 -80°; C4-C6-C7-C8 -135°,0.141

NC[C@@H]1C(=O)N[C@@H]1CC(=O)O:

conformer,shape,energy above the lowest (eV)
1,H12-N1-C2-C3 176°; N1-C2-C3-C4 37°; N6-C7-C8-C9 64°; C7-C8-C9-O10 -10°; C8-C9-O11-H21 178°,0.000
2,H12-N1-C2-C3 176°; N1-C2-C3-C4 38°; N6-C7-C8-C9 -178°; C7-C8-C9-O10 4°; C8-C9-O11-H21 -179°,0.043
3,H12-N1-C2-C3 -67°; N1-C2-C3-C4 34°; N6-C7-C8-C9 -2°; C7-C8-C9-O10 93°; C8-C9-O11-H21 8°; hydrogen bond O11-H···N1 1.77 Å,0.055
4,H12-N1-C2-C3 -170°; N1-C2-C3-C4 54°; N6-C7-C8-C9 -173°; C7-C8-C9-O10 -82°; C8-C9-O11-H21 -7°; hydrogen bond O11-H···N1 1.82 Å,0.076

NC[C@@H]1C(=O)N[C@@H]1CF:

conformer,shape,energy above the lowest (eV)
1,H10-N1-C2-C3 175°; N1-C2-C3-C4 41°; N6-C7-C8-F9 74°,0.000
2,H10-N1-C2-C3 -177°; N1-C2-C3-C4 169°; N6-C7-C8-F9 67°,0.021
3,H10-N1-C2-C3 174°; N1-C2-C3-C4 35°; N6-C7-C8-F9 -177°,0.027
4,H10-N1-C2-C3 177°; N1-C2-C3-C4 -74°; N6-C7-C8-F9 71°,0.034
5,H10-N1-C2-C3 -65°; N1-C2-C3-C4 -70°; N6-C7-C8-F9 -174°,0.072